Calculated vibrations of COC[C@@H]1CCC=C[C@H]1F, C8H13FO (gas phase, harmonic)

Harmonic vibrations (cm^-1): 69, 83, 103, 140, 220, 232, 270, 311, 325, 387, 450, 464, 557, 640, 694, 755, 858, 894, 902, 956, 960, 994, 1038, 1055, 1072, 1085, 1124, 1139, 1169, 1185, 1211, 1220, 1233, 1265, 1272, 1321, 1328, 1357, 1380, 1393, 1417, 1431, 1432, 1482, 1485, 1500, 1502, 1512, 1528, 1704, 2976, 2995, 3017, 3025, 3029, 3044, 3051, 3064, 3066, 3093, 3139, 3161, 3186
Zero-point energy: 125.7 kcal/mol
Entropy at 298.15 K (vibrations below 60 cm^-1 counted as 60): 412.6 J/(mol K)
Rotational constants (GHz): 2.140, 0.909, 0.712